**Computed electron affinities of radicals (isolated molecules, 298.15 K, ±0.6 kcal/mol)**

radical: anion, electron affinity (kcal/mol)
N#Cc1ccc(C([O])CC(=O)CBr)cc1: N#Cc1ccc(C([O-])CC(=O)CBr)cc1, 76.9
N#Cc1ccc(C(O)[CH]C(=O)CBr)cc1: N#Cc1ccc(C(O)[CH-]C(=O)CBr)cc1, 71.3
N#Cc1ccc(C(O)CC(=O)[CH]Br)cc1: N#Cc1ccc(C(O)CC(=O)[CH-]Br)cc1, 69.1